# Electron affinities of radicals (computed, isolated molecules, 298.15 K, from a machine-learned potential, ±0.6 kcal/mol)

radical: anion; electron affinity (kcal/mol)
N#C[CH]c1ccc(N)cc1: N#C[CH-]c1ccc(N)cc1; 37.9
N#CCc1ccc([NH])cc1: N#CCc1ccc([NH-])cc1; 46.2
CC(C)C1CCCC1[S]: CC(C)C1CCCC1[S-]; 50.3
Cc1ncc(NS(=O)(=O)[C]2CCCCCC2)cc1Oc1nnn[nH]1: Cc1ncc(NS(=O)(=O)[C-]2CCCCCC2)cc1Oc1nnn[nH]1; 57.3
Cc1ncc([N]S(=O)(=O)C2CCCCCC2)cc1Oc1nnn[nH]1: Cc1ncc([N-]S(=O)(=O)C2CCCCCC2)cc1Oc1nnn[nH]1; 84.2
Cc1ncc(NS(=O)(=O)C2CCCCCC2)cc1OC1=NN=N[N]1: Cc1ncc(NS(=O)(=O)C2CCCCCC2)cc1Oc1nnn[n-]1; 100.8